**Calculated acidities (isolated molecules, 298.15 K, from a machine-learned potential, ±0.5 kcal/mol)**

NC(=O)C1C=CNC=C1

ion formed: atom | deprotonation enthalpy (kcal/mol)
NC(=O)C1C=C[N-]C=C1: N | 353.2
[NH-]C(=O)C1C=CNC=C1: N | 360.9
NC(=O)[C-]1C=CNC=C1: C | 362.8

C#CCOC(=O)O

C#CCOC(=O)[O-]: O | 334.5
[C-]#CCOC(=O)O: C | 367.9